Bonds broken and formed (calculated, isolated molecules, 298.15 K, bond dissociation enthalpies in kJ/mol, from a machine-learned potential, ±2 kJ/mol)

C#CCNC(=O)C(N)CC + hydrogen fluoride (F) -> CCC(N)C(=O)NCF + acetylene (C#C); broken C-C in C#CCNC(=O)C(N)CC 483, F-H in hydrogen fluoride (F) 570; formed C-F in CCC(N)C(=O)NCF 455, C-H in acetylene (C#C) 557; ΔH 1053 - 1012 = 41 kJ/mol

C#CCNC(=O)C(N)CO + chloromethane (CCl) -> methanol (CO) + C#CCNC(=O)C(N)CCl; broken O-C in C#CCNC(=O)C(N)CO 408, C-Cl in chloromethane (CCl) 350; formed O-C in methanol (CO) 384, C-Cl in C#CCNC(=O)C(N)CCl 358; ΔH 758 - 742 = 16 kJ/mol